**Calculated bond dissociation enthalpies of C=CCC(=NO)C(=O)O (gas phase, 298.15 K, from a machine-learned potential, ±0.5 kcal/mol)**

bond	radicals formed	bond dissociation enthalpy (kcal/mol)
C-C	[CH]=C + [CH2]C(=NO)C(=O)O	87.4
C-C	[CH2]C=C + O=C(O)[C]=NO	86.0
N-O	C=CCC(=[N])C(=O)O + [OH]	64.5
C-C	C=CC[C]=NO + O=[C]O	96.9
C-O	C=CCC([C]=O)=NO + [OH]	109.9
C-H	[CH]=CCC(=NO)C(=O)O + [H]	111.6
C-H	C=[C]CC(=NO)C(=O)O + [H]	109.0
C-H	C=C[CH]C(=NO)C(=O)O + [H]	85.3
O-H	C=CCC(=N[O])C(=O)O + [H]	85.8
O-H	C=CCC(=NO)C([O])=O + [H]	111.1